**Geometry (calculated, isolated molecules, Å, at the energy minimum)**

33
C11H17N3O2
H 2.818 -2.169 -2.576
N -0.164 1.655 -1.463
H -1.785 0.734 -2.405
C -2.862 -0.720 -0.143
N 4.450 -2.633 -1.398
H -0.595 -0.855 1.364
H 1.278 2.453 -0.191
H -3.548 -0.692 -0.989
C 2.888 -1.268 -0.510
H 4.054 -1.101 1.403
O 4.821 -2.272 -0.114
H -3.916 1.025 0.629
C -1.457 -0.255 -0.510
O 1.748 -0.551 -0.467
N 0.367 0.891 0.824
C -0.850 0.082 0.863
H -1.922 0.560 2.697
H -0.401 2.743 0.266
H -1.937 1.839 1.507
C 1.569 0.168 0.791
H -2.821 -1.754 0.206
H 1.584 -0.575 1.592
C -3.302 0.209 1.009
C -2.000 0.758 1.630
C 3.877 -1.454 0.405
C 0.291 1.998 -0.131
C -1.463 0.992 -1.396
H 2.420 0.846 0.894
H 0.508 1.022 -1.880
H -3.906 -0.326 1.738
C 3.311 -2.038 -1.627
H -2.183 1.722 -1.012
H -0.874 -1.033 -1.006
SMILES: c1nocc1OCN1CNC[C@@H]2CCC[C@@H]21

33
C11H17N3O2
C -0.607 2.869 -3.216
H 0.474 -0.670 -1.906
H 1.978 -1.506 0.039
H 2.191 0.196 -0.384
H 3.325 -1.005 1.901
C 2.549 -0.258 1.747
H -0.181 -0.158 -4.343
O -0.259 1.784 -5.040
C 1.834 -0.482 0.390
C 0.367 -0.284 0.739
N -0.626 -0.839 -0.168
H -1.291 -1.297 3.596
H -1.291 -0.875 -2.115
O -0.662 1.026 -1.609
H 3.034 0.715 1.773
H 0.184 0.795 0.879
C -1.143 -0.760 2.659
H 0.422 -2.022 1.945
H -2.698 -1.030 -0.296
C -1.969 -0.614 0.398
C 0.255 -0.950 2.103
C -0.532 1.494 -2.863
H -1.320 0.301 2.857
H -2.085 -2.221 1.602
H 1.193 0.637 3.211
N -0.448 3.045 -4.500
H -0.772 3.716 -2.573
C -0.312 0.866 -4.048
C -0.510 -0.409 -1.508
H -2.160 0.461 0.500
C 1.450 -0.357 2.838
H 1.762 -0.954 3.693
N -2.151 -1.215 1.697
SMILES: c1nocc1OCN1CNC[C@@H]2CCC[C@H]21

21
C5H7F2N5O2
N 1.054 -0.067 -0.851
C 1.066 -1.113 -2.606
F -2.175 -1.572 3.134
C -2.461 -1.796 1.838
F -3.660 -2.379 1.783
C 2.065 2.031 -0.120
H 1.996 2.817 0.626
N 1.334 -2.001 -1.624
H 3.039 1.552 -0.051
H -1.690 -2.430 1.409
C -1.357 1.024 0.388
N 0.891 0.119 -2.152
H 1.943 2.458 -1.112
H 1.000 -1.373 -3.645
C 0.984 1.011 0.124
N -1.290 -0.149 0.869
H 1.060 0.517 1.091
H -2.271 1.583 0.243
O -0.255 1.688 0.003
N 1.319 -1.316 -0.509
O -2.592 -0.605 1.161
SMILES: C[C@@H](O/C=N/OC(F)F)n1ncnn1

16
C6H7F2N
H 2.657 0.387 2.279
C 0.796 0.115 1.008
N -1.195 -0.986 0.204
H -0.743 2.048 -0.264
F 0.701 0.193 -2.529
C -0.373 -0.012 0.167
C 1.788 0.270 1.679
H -0.862 -2.988 0.575
C 0.546 1.300 -1.758
F 0.275 2.337 -2.593
H -0.114 -1.929 1.794
C -0.980 -2.066 1.144
H -1.878 -2.173 1.749
H -1.506 0.893 -1.381
H 1.497 1.500 -1.267
C -0.609 1.111 -0.807
SMILES: C#C/C(CC(F)F)=N\C

25
C10H12N2O
N 0.470 -0.072 1.368
H 2.197 -1.070 -0.621
H -2.563 0.181 -2.692
H 0.989 -1.638 3.975
H -0.612 -1.194 3.352
H -0.095 2.498 0.372
H 1.938 1.086 0.589
H -1.258 2.346 -1.745
C -0.410 0.403 -2.380
C -0.560 1.571 -1.452
C 0.079 1.656 -0.286
H -0.389 -0.585 1.242
C -1.716 -0.434 -2.388
H -0.288 0.766 -3.405
O 2.104 0.569 2.802
C 1.032 0.609 0.210
N -2.131 -1.365 0.022
C -1.982 -0.972 -1.055
H 0.224 -0.157 4.532
C 0.752 -0.473 -2.019
C 0.354 -0.809 3.671
C 1.391 -0.386 -0.854
H -1.633 -1.264 -3.090
C 1.066 -0.035 2.589
H 1.039 -1.231 -2.739
SMILES: CC(=O)N[C@H]1C=C[C@@H](CC#N)C=C1

25
C10H12N2O
H 1.658 0.794 2.129
C 1.574 -0.416 -4.019
H -0.669 1.334 -1.198
O 0.775 1.632 -3.076
C 0.846 0.478 1.484
H -2.060 -0.772 -0.813
C -0.218 0.433 -0.776
H 0.211 -1.228 2.575
H 0.595 -1.236 -1.807
C -1.273 -0.427 -0.154
C -1.275 -0.782 1.131
H -1.374 1.352 2.858
C 0.849 0.836 0.201
N 0.362 -0.264 -1.918
C -0.882 0.468 3.264
H 1.653 1.438 -0.202
H 1.415 -1.483 -3.884
H -2.073 -1.408 1.512
H 2.640 -0.204 -3.971
C 0.875 0.422 -2.977
C -1.864 -0.326 4.001
H -0.115 0.803 3.962
C -0.237 -0.340 2.117
N -2.630 -0.987 4.560
H 1.218 -0.116 -5.000
SMILES: CC(=O)N[C@H]1C=C[C@H](CC#N)C=C1